Computed conformers of CC#C[C@H]1C[C@H]1/C=C/[N+](=O)[O-] (gas phase, atoms numbered as in the SMILES, hydrogens last, from a machine-learned potential, ±0.1 kcal/mol)

| conformer | shape | ΔE (kcal/mol) |
| --- | --- | --- |
| 1 | C5-C6-C7-C8 20°; C7-C8-N9-O10 -177° | 0.00 |
| 2 | C5-C6-C7-C8 20°; C7-C8-N9-O10 -177° | 0.01 |
| 3 | C5-C6-C7-C8 108°; C7-C8-N9-O10 -2° | 1.28 |